## Isomers of C10H16N2OS2, calculated (isolated molecules, 298.15 K, machine-learned potential, ±0.011 eV)

| isomer | enthalpy above the lowest of these (eV) |
| --- | --- |
| CSc1nc(C[C@@H]2OCC[C@@H](C)S2)c[nH]1 | 0.136 |
| CSc1nc(C[C@@H]2OCC[C@H](C)S2)c[nH]1 | 0.000 |